Relaxed molecules, calculated positions (bohr). Atoms in the order of the SMILES, hydrogens last

atom x y z
O1 4.706 -4.351 3.430
C2 2.896 -3.060 2.110
C3 2.213 -0.692 2.688
C4 0.323 0.867 1.380
C5 0.163 1.013 -1.253
C6 -1.663 2.507 -2.405
C7 -3.333 3.900 -0.936
C8 -5.254 5.583 -2.160
F9 -7.393 5.702 -0.817
F10 -5.862 4.798 -4.482
F11 -4.408 7.963 -2.388
C12 -3.162 3.826 1.688
C13 -1.343 2.326 2.825
C14 1.819 -4.723 0.103
C15 3.742 -5.401 -1.890
F16 2.677 -7.000 -3.590
F17 4.458 -3.298 -3.190
H18 5.449 -3.246 4.666
H19 3.075 0.152 4.349
H20 1.502 -0.005 -2.408
H21 -1.777 2.594 -4.440
H22 -4.454 4.922 2.827
H23 -1.223 2.258 4.864
H24 1.214 -6.488 0.984
H25 0.200 -3.852 -0.810
H26 5.440 -6.285 -1.141

Bonds of each atom but hydrogen, with their lengths:
O1: C2 2.586, H18 1.817
C2: O1 2.586, C3 2.531, C14 2.820
C3: C2 2.531, C4 2.777, H19 2.053
C4: C3 2.777, C5 2.642, C13 2.644
C5: C4 2.642, C6 2.626, H20 2.040
C6: C5 2.626, C7 2.624, H21 2.040
C7: C6 2.624, C8 2.832, C12 2.631
C8: C7 2.832, F9 2.528, F10 2.525, F11 2.536
F9: C8 2.528
F10: C8 2.525
F11: C8 2.536
C12: C7 2.631, C13 2.618, H22 2.042
C13: C4 2.644, C12 2.618, H23 2.044
C14: C2 2.820, C15 2.851, H24 2.063, H25 2.053
C15: C14 2.851, F16 2.565, F17 2.574, H26 2.056
F16: C15 2.565
F17: C15 2.574

Double bond: C2=C3
Aromatic bonds: C4:C5, C4:C13, C5:C6, C6:C7, C7:C12, C12:C13

SMILES: O/C(=C/c1ccc(C(F)(F)F)cc1)CC(F)F


atom x y z
O1 -1.783 1.151 -5.052
C2 -1.853 -0.838 -3.954
O3 -1.380 -3.062 -5.092
C4 -2.519 -1.185 -1.212
C5 -2.494 1.299 0.216
S6 0.649 2.584 0.531
C7 1.727 0.648 3.017
O8 0.452 -0.914 4.082
C9 4.475 1.101 3.688
Cl10 6.385 -0.992 1.874
H11 -1.016 -2.681 -6.839
H12 -1.244 -2.554 -0.361
H13 -4.407 -2.019 -1.146
H14 -3.574 2.733 -0.783
H15 -3.248 1.052 2.112
H16 4.760 0.665 5.669
H17 5.066 3.017 3.253

Bonds of each atom but hydrogen, with their lengths:
O1: C2 2.273
C2: O1 2.273, O3 2.543, C4 2.843
O3: C2 2.543, H11 1.825
C4: C2 2.843, C5 2.865, H12 2.055, H13 2.065
C5: C4 2.865, S6 3.410, H14 2.054, H15 2.055
S6: C5 3.410, C7 3.330
C7: S6 3.330, O8 2.280, C9 2.865
O8: C7 2.280
C9: C7 2.865, Cl10 3.364, H16 2.048, H17 2.052
Cl10: C9 3.364

Double bonds: O1=C2, C7=O8

SMILES: O=C(O)CCSC(=O)CCl


atom x y z
C1 4.472 -3.365 -0.886
C2 3.185 -1.207 -0.737
C3 0.469 -0.996 -0.004
C4 0.006 0.667 2.327
C5 -2.772 1.382 2.067
C6 -3.035 2.001 -0.731
Br7 -2.095 5.550 -1.305
C8 -1.189 0.221 -2.094
H9 6.441 -3.394 -1.428
H10 3.584 -5.158 -0.469
H11 4.130 0.562 -1.173
H12 -0.254 -2.890 0.398
H13 0.444 -0.310 4.082
H14 1.174 2.364 2.224
H15 -3.949 -0.272 2.463
H16 -3.385 2.915 3.290
H17 -4.957 1.896 -1.433
H18 -0.039 1.247 -3.452
H19 -2.225 -1.218 -3.140

Bonds of each atom but hydrogen, with their lengths:
C1: C2 2.517, H9 2.042, H10 2.044
C2: C1 2.517, C3 2.821, H11 2.052
C3: C2 2.821, C4 2.901, C8 2.932, H12 2.067
C4: C3 2.901, C5 2.880, H13 2.056, H14 2.063
C5: C4 2.880, C6 2.878, H15 2.068, H16 2.055
C6: C5 2.878, Br7 3.716, C8 2.904, H17 2.049
Br7: C6 3.716
C8: C3 2.932, C6 2.904, H18 2.054, H19 2.059

Double bond: C1=C2

SMILES: C=C[C@H]1CC[C@@H](Br)C1


atom x y z
C1 -4.844 -7.876 -0.635
C2 -4.315 -5.469 -0.118
C3 -2.868 -3.761 -1.845
C4 -0.358 -2.900 -0.700
N5 -0.658 -1.461 1.614
C6 0.127 -2.377 3.875
O7 0.110 -1.202 5.851
C8 -1.535 1.138 1.455
C9 0.509 2.886 0.517
C10 2.581 3.418 2.066
C11 4.513 4.963 1.208
C12 4.389 5.995 -1.220
C13 6.391 7.584 -2.119
N14 8.012 8.863 -2.849
C15 2.324 5.484 -2.775
C16 0.398 3.931 -1.893
H17 -5.877 -9.043 0.681
H18 -4.265 -8.735 -2.400
H19 -4.928 -4.673 1.666
H20 -4.008 -2.103 -2.313
H21 -2.470 -4.733 -3.621
H22 0.686 -1.756 -2.064
H23 0.795 -4.549 -0.265
H24 0.785 -4.343 3.746
H25 -3.168 1.220 0.203
H26 -2.129 1.680 3.348
H27 2.660 2.608 3.940
H28 6.116 5.385 2.400
H29 2.241 6.291 -4.648
H30 -1.210 3.535 -3.098

Bonds of each atom but hydrogen, with their lengths:
C1: C2 2.518, H17 2.040, H18 2.047
C2: C1 2.518, C3 2.827, H19 2.047
C3: C2 2.827, C4 2.890, H20 2.066, H21 2.063
C4: C3 2.890, N5 2.741, H22 2.064, H23 2.059
N5: C4 2.741, C6 2.563, C8 2.748
C6: N5 2.563, O7 2.299, H24 2.077
O7: C6 2.299
C8: N5 2.748, C9 2.848, H25 2.059, H26 2.057
C9: C8 2.848, C10 2.641, C16 2.629
C10: C9 2.641, C11 2.618, H27 2.043
C11: C10 2.618, C12 2.641, H28 2.042
C12: C11 2.641, C13 2.709, C15 2.635
C13: C12 2.709, N14 2.190
N14: C13 2.190
C15: C12 2.635, C16 2.627, H29 2.041
C16: C9 2.629, C15 2.627, H30 2.048

Double bonds: C1=C2, C6=O7
Triple bond: C13#N14
Aromatic bonds: C9:C10, C9:C16, C10:C11, C11:C12, C12:C15, C15:C16

SMILES: C=CCCN(C=O)Cc1ccc(C#N)cc1


atom x y z
C1 -0.071 -3.581 -4.643
C2 1.299 -3.264 -2.557
C3 0.175 -2.352 -0.137
O4 1.185 0.122 0.462
C5 -0.155 2.107 -0.405
O6 -2.132 1.944 -1.520
C7 1.183 4.563 0.213
N8 -0.180 6.827 -0.469
S9 0.984 -4.469 2.379
C10 -0.877 -3.049 4.849
H11 0.780 -4.232 -6.380
H12 -2.076 -3.184 -4.655
H13 3.314 -3.623 -2.542
H14 -1.868 -2.184 -0.292
H15 1.608 4.569 2.227
H16 3.003 4.523 -0.755
H17 -1.853 6.876 0.452
H18 -0.621 6.775 -2.328
H19 -0.557 -4.154 6.550
H20 -0.271 -1.115 5.179
H21 -2.876 -3.103 4.376

Bonds of each atom but hydrogen, with their lengths:
C1: C2 2.516, H11 2.041, H12 2.044
C2: C1 2.516, C3 2.820, H13 2.047
C3: C2 2.820, O4 2.739, S9 3.386, H14 2.056
O4: C3 2.739, C5 2.547
C5: O4 2.547, O6 2.276, C7 2.864
O6: C5 2.276
C7: C5 2.864, N8 2.729, H15 2.058, H16 2.062
N8: C7 2.729, H17 1.910, H18 1.911
S9: C3 3.386, C10 3.403
C10: S9 3.403, H19 2.053, H20 2.053, H21 2.055

Double bonds: C1=C2, C5=O6

SMILES: C=C[C@H](OC(=O)CN)SC


atom x y z
C1 1.242 5.765 3.730
C2 0.156 3.271 3.269
C3 -0.735 1.210 2.876
C4 -1.817 -1.289 2.381
C5 -1.922 -1.922 -0.397
N6 -4.161 -2.276 -1.239
O7 -4.155 -2.849 -3.840
C8 0.438 -2.089 -1.982
C9 2.764 -2.808 -0.440
C10 0.856 0.401 -3.397
H11 2.307 5.782 5.489
H12 -0.233 7.192 3.856
H13 2.517 6.294 2.203
H14 -0.697 -2.714 3.368
H15 -3.737 -1.383 3.120
H16 -5.920 -3.102 -4.161
H17 0.091 -3.557 -3.384
H18 2.500 -4.597 0.548
H19 3.223 -1.356 0.947
H20 4.381 -3.016 -1.697
H21 2.485 0.234 -4.648
H22 -0.791 0.878 -4.531
H23 1.209 1.934 -2.068

Bonds of each atom but hydrogen, with their lengths:
C1: C2 2.759, H11 2.056, H12 2.056, H13 2.058
C2: C1 2.759, C3 2.279
C3: C2 2.279, C4 2.768
C4: C3 2.768, C5 2.851, H14 2.064, H15 2.059
C5: C4 2.851, N6 2.418, C8 2.848
N6: C5 2.418, O7 2.663
O7: N6 2.663, H16 1.812
C8: C5 2.848, C9 2.882, C10 2.894, H17 2.059
C9: C8 2.882, H18 2.061, H19 2.060, H20 2.059
C10: C8 2.894, H21 2.061, H22 2.056, H23 2.059

Double bond: C5=N6
Triple bond: C2#C3

SMILES: CC#CC/C(=N/O)C(C)C